# Enthalpies of isomers, calculated (isolated molecules, 298.15 K)

## C17H20O (±0.03 eV)

isomer: relative enthalpy (eV)
CC(C)(C)c1ccccc1COc1ccccc1: 0.577
CC(C)(C)COc1cccc(-c2ccccc2)c1: 0.092
c1ccc2c(COC3CCCCC3)cccc2c1: 0.000
COc1ccc(-c2ccc(C(C)(C)C)cc2)cc1: 0.237

## C11H18NO2P (±0.011 eV)

CP(C)[C@]12COCC[C@@]1(C#N)CCCO2: 0.000
CP(C)[C@]12COCC[C@]1(C#N)CCCO2: 0.104